## Bond dissociation enthalpy by substituent, calculated (gas phase, 298.15 K, ±0.02 eV)

substituent: molecule, product, bond dissociation enthalpy (eV)
cyclobutyl: O=C(O)c1cccc(CC2CCC2)c1, O=C(O)c1cc[c]c(CC2CCC2)c1 + [H], 4.884
ethyl: CCCc1cccc(C(=O)O)c1, CCCc1[c]ccc(C(=O)O)c1 + [H], 4.885
H: Cc1cccc(C(=O)O)c1, Cc1[c]ccc(C(=O)O)c1 + [H], 4.885
propargyl: C#CCCc1cccc(C(=O)O)c1, C#CCCc1[c]ccc(C(=O)O)c1 + [H], 4.888
carboxymethyl: O=C(O)CCc1cccc(C(=O)O)c1, O=C(O)CCc1[c]ccc(C(=O)O)c1 + [H], 4.894
hydroxymethyl: O=C(O)c1cccc(CCO)c1, O=C(O)c1cc[c]c(CCO)c1 + [H], 4.896
amino: NCc1cccc(C(=O)O)c1, NCc1[c]ccc(C(=O)O)c1 + [H], 4.898
dimethylamino: CN(C)Cc1cccc(C(=O)O)c1, CN(C)Cc1[c]ccc(C(=O)O)c1 + [H], 4.899
difluoromethyl: O=C(O)c1cccc(CC(F)F)c1, O=C(O)c1cc[c]c(CC(F)F)c1 + [H], 4.903
methylsulfinyl: CS(=O)Cc1cccc(C(=O)O)c1, CS(=O)Cc1[c]ccc(C(=O)O)c1 + [H], 4.906
chloro: O=C(O)c1cccc(CCl)c1, O=C(O)c1cc[c]c(CCl)c1 + [H], 4.914
2-oxopropyl: CC(=O)CCc1cccc(C(=O)O)c1, CC(=O)CCc1[c]ccc(C(=O)O)c1 + [H], 4.915

hydroxy: O=C(CCl)NCO, O=C([CH]Cl)NCO + [H], 4.030
formyl: O=CCNC(=O)CCl, O=CCNC(=O)[CH]Cl + [H], 4.032
acetyl: CC(=O)CNC(=O)CCl, CC(=O)CNC(=O)[CH]Cl + [H], 4.034
carboxy: O=C(O)CNC(=O)CCl, O=C(O)CNC(=O)[CH]Cl + [H], 4.036
carbamoyl: NC(=O)CNC(=O)CCl, NC(=O)CNC(=O)[CH]Cl + [H], 4.037
cyano: N#CCNC(=O)CCl, N#CCNC(=O)[CH]Cl + [H], 4.040
amino: NCNC(=O)CCl, NCNC(=O)[CH]Cl + [H], 4.042
aminomethyl: NCCNC(=O)CCl, NCCNC(=O)[CH]Cl + [H], 4.045
phenyl: O=C(CCl)NCc1ccccc1, O=C([CH]Cl)NCc1ccccc1 + [H], 4.048
methyl: CCNC(=O)CCl, CCNC(=O)[CH]Cl + [H], 4.051
ethyl: CCCNC(=O)CCl, CCCNC(=O)[CH]Cl + [H], 4.052
isopropyl: CC(C)CNC(=O)CCl, CC(C)CNC(=O)[CH]Cl + [H], 4.060

cyano: N#CCOC(=O)NCCN, [CH2]C#N + NCCNC([O])=O, 3.329
methoxycarbonyl: COC(=O)COC(=O)NCCN, [CH2]C(=O)OC + NCCNC([O])=O, 3.612
chloro: NCCNC(=O)OCCl, NCCNC([O])=O + [CH2]Cl, 3.664
bromo: NCCNC(=O)OCBr, NCCNC([O])=O + [CH2]Br, 3.673
cyclopropyl: NCCNC(=O)OCC1CC1, NCCNC([O])=O + [CH2]C1CC1, 3.737
H: COC(=O)NCCN, [CH3] + NCCNC([O])=O, 3.760
acetamido: CC(=O)NCOC(=O)NCCN, [CH2]NC(C)=O + NCCNC([O])=O, 3.764
ethyl: CCCOC(=O)NCCN, [CH2]CC + NCCNC([O])=O, 3.854
aminomethyl: NCCNC(=O)OCCN, NCCNC([O])=O + [CH2]CN, 3.877
benzyl: NCCNC(=O)OCCc1ccccc1, NCCNC([O])=O + [CH2]Cc1ccccc1, 3.886
hydroxymethyl: NCCNC(=O)OCCO, NCCNC([O])=O + [CH2]CO, 3.900
fluoro: NCCNC(=O)OCF, NCCNC([O])=O + [CH2]F, 4.097